# Deprotonation enthalpy by substituent, computed (isolated molecules, 298.15 K, from a machine-learned potential, ±0.4 kcal/mol)

{"substituent": "nitro", "molecule": "O=[N+]([O-])CSCS", "product": "O=[N+]([O-])[CH-]SCS", "deprotonation_enthalpy_kcal_per_mol": 340.7}
{"substituent": "formyl", "molecule": "O=CCSCS", "product": "O=C[CH-]SCS", "deprotonation_enthalpy_kcal_per_mol": 344.8}
{"substituent": "methylsulfonyl", "molecule": "CS(=O)(=O)CSCS", "product": "CS(=O)(=O)[CH-]SCS", "deprotonation_enthalpy_kcal_per_mol": 349.0}
{"substituent": "carboxy", "molecule": "O=C(O)CSCS", "product": "O=C(O)[CH-]SCS", "deprotonation_enthalpy_kcal_per_mol": 350.5}
{"substituent": "cyano", "molecule": "N#CCSCS", "product": "N#C[CH-]SCS", "deprotonation_enthalpy_kcal_per_mol": 352.1}
{"substituent": "acetyl", "molecule": "CC(=O)CSCS", "product": "CC(=O)[CH-]SCS", "deprotonation_enthalpy_kcal_per_mol": 352.2}
{"substituent": "methoxycarbonyl", "molecule": "COC(=O)CSCS", "product": "COC(=O)[CH-]SCS", "deprotonation_enthalpy_kcal_per_mol": 352.5}
{"substituent": "carbamoyl", "molecule": "NC(=O)CSCS", "product": "NC(=O)[CH-]SCS", "deprotonation_enthalpy_kcal_per_mol": 356.8}